Electron affinities of radicals (computed, isolated molecules, 298.15 K, machine-learned potential, ±2 kJ/mol)

radical: anion | electron affinity (kJ/mol)
- [O]N1CCNCC1: [O-]N1CCNCC1 | 64
- ON1CC[N]CC1: ON1CC[N-]CC1 | 94
- C[C](C#N)c1ccc(C(F)(F)F)cc1: C[C-](C#N)c1ccc(C(F)(F)F)cc1 | 225
- C=CCCOC(=N)CCC[O]: C=CCCOC(=N)CCC[O-] | 231
- CCc1ccc2c(c1)[N]C=C2Cc1ccccc1: CCc1ccc2c(Cc3ccccc3)c[n-]c2c1 | 234
- Fc1cc([S])on1: Fc1cc([S-])on1 | 303